Calculated enthalpies of homolysis (gas phase, 298.15 K, some bonds left out, ±1.8 kJ/mol):

**C=C=CB(O)O**

| bond | radicals formed | enthalpy of homolysis (kJ/mol) |
| --- | --- | --- |
| C-H | C=C=[C]B(O)O + [H] | 362.7 |
| C-H | [CH]=C=CB(O)O + [H] | 376.3 |
| C-B | [CH]=C=C + O[B]O | 413.3 |
| O-H | C=C=CB([O])O + [H] | 490.1 |
| B-O | C=C=C[B]O + [OH] | 630.1 |

**C=C=CC#CC**

| bond | radicals formed | enthalpy of homolysis (kJ/mol) |
| --- | --- | --- |
| C-H | C=C=[C]C#CC + [H] | 344.1 |
| C-H | [CH]=C=CC#CC + [H] | 354.7 |
| C-H | [CH2]C#CC=C=C + [H] | 368.4 |
| C-C | [CH]=C=C + [C]#CC | 480.5 |
| C-C | [C]#CC=C=C + [CH3] | 514.4 |

**C=C=CC#N**

| bond | radicals formed | enthalpy of homolysis (kJ/mol) |
| --- | --- | --- |
| C-H | C=C=[C]C#N + [H] | 366.8 |
| C-H | [CH]=C=CC#N + [H] | 368.7 |
| C-C | [CH]=C=C + [C]#N | 456.4 |

**C=C=CC(=O)OC**

| bond | radicals formed | enthalpy of homolysis (kJ/mol) |
| --- | --- | --- |
| C-C | [CH]=C=C + CO[C]=O | 349.2 |
| C-H | [CH]=C=CC(=O)OC + [H] | 373.7 |
| C-H | C=C=[C]C(=O)OC + [H] | 389.8 |
| C-H | [CH2]OC(=O)C=C=C + [H] | 414.6 |
| C-O | C=C=C[C]=O + C[O] | 415.4 |